Electron affinities of radicals, calculated (isolated molecules, 298.15 K, machine-learned potential, ±0.5 kcal/mol)

radical,anion,electron affinity (kcal/mol)
O=Cc1nc([S])cs1,O=Cc1nc([S-])cs1,64.7
[O]Cc1nc([N+](=O)[O-])cs1,O=[N+]([O-])c1csc(C[O-])n1,71.5